Calculated heats of reaction (isolated molecules, 298.15 K, from a machine-learned potential, ±3 kJ/mol):

reaction	heat of reaction (kJ/mol)	ΔG (kJ/mol)
CS(=O)(=O)c1cc(C=O)n[nH]1 + water (O) = CS(=O)(=O)c1cc(C(O)O)n[nH]1	-19	28
CS(=O)(=O)c1cc(C=O)n[nH]1 + chlorine (ClCl) = CS(=O)(=O)c1[nH]nc(C=O)c1Cl + hydrogen chloride (Cl)	-97	-95
CS(=O)(=O)c1cc(C=O)n[nH]1 + nitric acid (O[N+](=O)[O-]) = CS(=O)(=O)c1[nH]nc(C=O)c1[N+](=O)[O-] + water (O)	-77	-71
CS(=O)(=O)c1cc(C=O)n[nH]1 + hydrogen peroxide (OO) = CS(=O)(=O)c1cc(C(=O)O)n[nH]1 + water (O)	-358	-351
CS(=O)(=O)c1cc(C=O)n[nH]1 + hydrogen ([H][H]) = CS(=O)(=O)c1cc(CO)n[nH]1	-66	-32
CS(=O)(=O)c1cc(C=O)n[nH]1 + hydrogen cyanide (C#N) = CS(=O)(=O)c1cc(C(O)C#N)n[nH]1	-40	5
CS(=O)(=O)c1cc(C=O)n[nH]1 + methanol (CO) = COC(O)c1cc(S(C)(=O)=O)[nH]n1	-40	12
CC(C)BCc1ccccc1 + chlorine (ClCl) = CC(C)BCc1ccc(Cl)cc1 + hydrogen chloride (Cl)	-124	-123
CC(C)BCc1ccccc1 + methane (C) = ethane (CC) + CCBCc1ccccc1	9	6
CC(C)BCc1ccccc1 + chlorine (ClCl) = CC(C)BC(Cl)c1ccccc1 + hydrogen chloride (Cl)	-124	-122
CC(C)BCc1ccccc1 + nitric acid (O[N+](=O)[O-]) = CC(C)BCc1ccc([N+](=O)[O-])cc1 + water (O)	-129	-122
CC(C)BCc1ccccc1 + chlorine (ClCl) = CC(C)BCc1ccccc1Cl + hydrogen chloride (Cl)	-133	-128
CC(C)BCc1ccccc1 + chlorine (ClCl) = CC(C)(Cl)BCc1ccccc1 + hydrogen chloride (Cl)	-147	-142
CC1CCCC(C#N)C1 + water (O) = CC1CCCC(C(N)=O)C1	-68	-24
CC1CCCC(C#N)C1 + chlorine (ClCl) = CC1CCCC(C#N)C1Cl + hydrogen chloride (Cl)	-125	-122
CC1CCCC(C#N)C1 + chlorine (ClCl) = CC1CC(C#N)CCC1Cl + hydrogen chloride (Cl)	-130	-128
CC1CCCC(C#N)C1 + methane (C) = hydrogen cyanide (C#N) + CC1CCCC(C)C1	41	40
CN(C)CNC(=O)CC1CC1 + methane (C) = CC(=O)NCN(C)C + methylcyclopropane (CC1CC1)	15	2
CN(C)CNC(=O)CC1CC1 + chlorine (ClCl) = CN(C)C(Cl)NC(=O)CC1CC1 + hydrogen chloride (Cl)	-140	-138
CN(C)CNC(=O)CC1CC1 + hydrogen ([H][H]) = CC(C)CC(=O)NCN(C)C	-159	-125
CN(C)CNC(=O)CC1CC1 + methane (C) = ethylcyclopropane (CCC1CC1) + CN(C)CNC=O	41	30
CN(C)CNC(=O)CC1CC1 + water (O) = CN(C)CN + carboxymethylcyclopropane (O=C(O)CC1CC1)	28	19
CN(C)CNC(=O)CC1CC1 + hydrogen ([H][H]) = CCCCC(=O)NCN(C)C	-149	-117
CN(C)CNC(=O)CC1CC1 + chlorine (ClCl) = CN(C)CNC(=O)CC1(Cl)CC1 + hydrogen chloride (Cl)	-126	-121
COC1CCC(Oc2ncc(NC(C)=O)nn2)O1 + chlorine (ClCl) = COC1CCC(Oc2nnc(NC(C)=O)c(Cl)n2)O1 + hydrogen chloride (Cl)	-109	-103
COC1CCC(Oc2ncc(NC(C)=O)nn2)O1 + chlorine (ClCl) = COC1(Cl)CCC(Oc2ncc(NC(C)=O)nn2)O1 + hydrogen chloride (Cl)	-131	-127
COC1CCC(Oc2ncc(NC(C)=O)nn2)O1 + water (O) = acetic acid (CC(=O)O) + COC1CCC(Oc2ncc(N)nn2)O1	7	0
COC1CCC(Oc2ncc(NC(C)=O)nn2)O1 + methane (C) = ethane (CC) + COC1CCC(Oc2ncc(NC=O)nn2)O1	40	40
COC1CCC(Oc2ncc(NC(C)=O)nn2)O1 + chlorine (ClCl) = COC1CCC(Cl)(Oc2ncc(NC(C)=O)nn2)O1 + hydrogen chloride (Cl)	-119	-114
O=Cc1ccc2cccc([N+](=O)[O-])c2c1 + water (O) = O=[N+]([O-])c1cccc2ccc(C(O)O)cc12	-14	33
O=Cc1ccc2cccc([N+](=O)[O-])c2c1 + hydrogen peroxide (OO) = O=C(O)c1ccc2cccc([N+](=O)[O-])c2c1 + water (O)	-362	-356
O=Cc1ccc2cccc([N+](=O)[O-])c2c1 + hydroxylamine (NO) = O=[N+]([O-])c1cccc2ccc(C=NO)cc12 + water (O)	-55	-49
O=Cc1ccc2cccc([N+](=O)[O-])c2c1 + methanol (CO) = COC(O)c1ccc2cccc([N+](=O)[O-])c2c1	-35	18
O=Cc1ccc2cccc([N+](=O)[O-])c2c1 + nitric acid (O[N+](=O)[O-]) = O=Cc1ccc2cc([N+](=O)[O-])cc([N+](=O)[O-])c2c1 + water (O)	-113	-107
O=Cc1ccc2cccc([N+](=O)[O-])c2c1 + 3 hydrogen ([H][H]) = Nc1cccc2ccc(C=O)cc12 + 2 water (O)	-475	-461
O=Cc1ccc2cccc([N+](=O)[O-])c2c1 + nitric acid (O[N+](=O)[O-]) = O=Cc1ccc2cccc([N+](=O)[O-])c2c1[N+](=O)[O-] + water (O)	-71	-62
O=Cc1ccc2cccc([N+](=O)[O-])c2c1 + chlorine (ClCl) = O=Cc1ccc2c(Cl)ccc([N+](=O)[O-])c2c1 + hydrogen chloride (Cl)	-116	-114
NNC1CCOC1O + chlorine (ClCl) = NNC1CC(Cl)OC1O + hydrogen chloride (Cl)	-132	-126
NNC1CCOC1O = NNC1CCOC1=O + hydrogen ([H][H])	13	-20
NNC1CCOC1O + chlorine (ClCl) = NNC1C(Cl)COC1O + hydrogen chloride (Cl)	-117	-114
NNC1CCOC1O = NNC1=COCC1 + water (O)	65	19
NCC(=O)OCOc1ccccc1 + water (O) = glycine (NCC(=O)O) + OCOc1ccccc1	4	-4
NCC(=O)OCOc1ccccc1 + methane (C) = CC(=O)OCOc1ccccc1 + methylamine (CN)	18	10
NCC(=O)OCOc1ccccc1 + chlorine (ClCl) = NCC(=O)OCOc1cccc(Cl)c1 + hydrogen chloride (Cl)	-122	-119
NCC(=O)OCOc1ccccc1 + chlorine (ClCl) = NCC(=O)OC(Cl)Oc1ccccc1 + hydrogen chloride (Cl)	-119	-117
NCC(=O)OCOc1ccccc1 + methane (C) = ethylamine (CCN) + O=COCOc1ccccc1	43	36
NCC(=O)OCOc1ccccc1 + nitric acid (O[N+](=O)[O-]) = NCC(=O)OCOc1ccccc1[N+](=O)[O-] + water (O)	-104	-94
NCC(=O)OCOc1ccccc1 + chlorine (ClCl) = NCC(=O)OCOc1ccc(Cl)cc1 + hydrogen chloride (Cl)	-121	-118
NCC(=O)OCOc1ccccc1 + chlorine (ClCl) = NC(Cl)C(=O)OCOc1ccccc1 + hydrogen chloride (Cl)	-128	-122
O=[N+]([O-])c1c[nH]nn1 + chlorine (ClCl) = O=[N+]([O-])c1nn[nH]c1Cl + hydrogen chloride (Cl)	-91	-89
O=[N+]([O-])c1c[nH]nn1 + 3 hydrogen ([H][H]) = Nc1c[nH]nn1 + 2 water (O)	-482	-468
O=[N+]([O-])c1c[nH]nn1 + nitric acid (O[N+](=O)[O-]) = O=[N+]([O-])c1nn[nH]c1[N+](=O)[O-] + water (O)	-57	-51
CC(=O)Nn1cccc1 + nitric acid (O[N+](=O)[O-]) = CC(=O)Nn1cccc1[N+](=O)[O-] + water (O)	-116	-108
CC(=O)Nn1cccc1 + methane (C) = ethane (CC) + O=CNn1cccc1	40	39
CC(=O)Nn1cccc1 + chlorine (ClCl) = CC(=O)Nn1cccc1Cl + hydrogen chloride (Cl)	-113	-109
CC(=O)Nn1cccc1 + chlorine (ClCl) = O=C(CCl)Nn1cccc1 + hydrogen chloride (Cl)	-101	-97
CC(=O)Nn1cccc1 + water (O) = acetic acid (CC(=O)O) + Nn1cccc1	7	3
CC(=O)Nn1cccc1 + chlorine (ClCl) = CC(=O)Nn1ccc(Cl)c1 + hydrogen chloride (Cl)	-111	-109
CC(=O)Nn1cccc1 + nitric acid (O[N+](=O)[O-]) = CC(=O)Nn1ccc([N+](=O)[O-])c1 + water (O)	-123	-116
CC(=O)NCNC(=O)C(CC1CC1)C(F)(F)F + chlorine (ClCl) = CC(=O)NC(Cl)NC(=O)C(CC1CC1)C(F)(F)F + hydrogen chloride (Cl)	-113	-110
CC(=O)NCNC(=O)C(CC1CC1)C(F)(F)F + chlorine (ClCl) = O=C(CCl)NCNC(=O)C(CC1CC1)C(F)(F)F + hydrogen chloride (Cl)	-108	-102
CC(=O)NCNC(=O)C(CC1CC1)C(F)(F)F + water (O) = acetic acid (CC(=O)O) + NCNC(=O)C(CC1CC1)C(F)(F)F	29	21
CC(=O)NCNC(=O)C(CC1CC1)C(F)(F)F + hydrogen ([H][H]) = CC(=O)NCNC(=O)C(CC(C)C)C(F)(F)F	-159	-125
CC(=O)NCNC(=O)C(CC1CC1)C(F)(F)F + methane (C) = CC(=O)NCNC(=O)C(C)C(F)(F)F + methylcyclopropane (CC1CC1)	16	5
CC(=O)NCNC(=O)C(CC1CC1)C(F)(F)F + hydrogen ([H][H]) = CCCCC(C(=O)NCNC(C)=O)C(F)(F)F	-138	-105
CSC1CCN(N)C(=O)C1 + chlorine (ClCl) = CSC1(Cl)CCN(N)C(=O)C1 + hydrogen chloride (Cl)	-130	-125
CSC1CCN(N)C(=O)C1 + chlorine (ClCl) = CSC1CC(=O)N(N)CC1Cl + hydrogen chloride (Cl)	-123	-120
CSC1CCN(N)C(=O)C1 + hydrogen peroxide (OO) = CS(=O)C1CCN(N)C(=O)C1 + water (O)	-218	-212